Reaction energies (calculated, gas phase, 298.15 K, ±0.5 kcal/mol)

{"reaction": "BrC1C=CCOO1 + hydrogen, [H][H] → BrC1CCCOO1", "type": "hydrogenation of the C=C bond", "reaction_enthalpy_kcal_per_mol": -29.6}
{"reaction": "BrC1C=CCOO1 + hydrogen bromide, Br → BrC1COOC(Br)C1", "type": "addition of hydrogen bromide to the C=C bond", "reaction_enthalpy_kcal_per_mol": -17.2}
{"reaction": "BrC1C=CCOO1 + hydrogen chloride, Cl → ClC1COOC(Br)C1", "type": "addition of hydrogen chloride to the C=C bond", "reaction_enthalpy_kcal_per_mol": -15.2}
{"reaction": "BrC1C=CCOO1 + hydrogen chloride, Cl → ClC1CCOOC1Br", "type": "addition of hydrogen chloride to the C=C bond", "reaction_enthalpy_kcal_per_mol": -14.5}